## Computed geometry (isolated molecules, Å, at the energy minimum)

24
C8H11F3O2
F 1.8865 -2.4893 -2.9450
C 1.3081 1.5326 -0.3495
F -0.2231 -2.6783 -3.3159
H -0.9461 1.5626 3.7952
F 0.6604 -3.6524 -1.6090
H -1.5830 1.9289 1.6212
H -2.1954 -0.1028 0.3178
H -1.6435 -1.1122 1.6568
H 2.0690 1.0430 0.2478
O 0.0374 1.0773 -0.1674
C -1.4910 -0.1589 1.1489
H 2.5969 2.8728 -1.2850
C -0.0773 -0.1195 0.5890
O -0.8581 0.8071 3.2132
H -2.7893 0.9307 2.4571
C 1.5822 2.5229 -1.1928
C 0.2057 -1.3352 -0.2383
H 0.8061 2.9887 -1.7807
H 0.4522 -0.3824 -2.1080
H 0.2020 -2.2814 0.2891
C 0.4365 -1.3050 -1.5459
C -1.7517 0.9717 2.1178
H 0.6261 -0.0846 1.4272
C 0.6894 -2.5364 -2.3435

Structure: C=CO[C@H](/C=C/C(F)(F)F)CCO

25
C13H9ClF2
C -0.5291 2.6402 -3.4642
C 0.0647 -3.0290 2.1098
H -1.1034 3.1690 -0.8808
H 0.3170 3.3113 -3.6122
F -0.6852 1.9267 -4.6088
C 0.6579 -0.3211 2.3167
C 0.5377 -2.5003 3.3028
F -1.6364 3.4150 -3.3152
C -0.5072 1.3518 0.0880
H -0.7898 1.7007 1.0717
H -0.4964 -2.5954 0.0948
C -0.3673 1.7260 -2.2866
H 0.3971 0.0909 -3.4428
C 0.3235 -0.3811 -1.3515
H 0.9111 0.7271 2.3981
H -0.1716 -4.0804 2.0432
C 0.1862 -0.8258 1.1027
C -0.1073 -2.1888 1.0181
H 1.2110 -0.7583 4.3508
C 0.1447 0.4440 -2.4538
C 0.0009 0.0593 -0.0662
C 0.8359 -1.1492 3.4169
C -0.6892 2.1796 -1.0105
H 0.7353 -1.3716 -1.4882
Cl 0.7598 -3.5406 4.6673

Structure: FC(F)c1ccc(-c2ccc(Cl)cc2)cc1

27
C9H14N2O2
H -0.0350 -0.9438 2.2998
H -1.7786 1.5112 0.5982
N -1.0380 -3.2127 -2.7908
H 1.8637 -0.5784 1.0527
H -1.3729 -2.8485 0.9373
H -0.5412 1.8399 1.8081
H -0.3075 2.5812 -1.0138
O 2.0427 1.4083 1.2192
C -0.3153 -0.2643 -0.9707
H 1.8923 1.2166 -1.3887
H -2.2185 -1.2118 -0.7077
H 0.2845 -2.5312 0.4155
O 0.9388 -0.6314 -1.5176
C 1.5040 0.3100 0.5323
C -1.0854 -2.4532 -1.9205
C -0.6975 1.6048 0.7547
C -0.7029 -2.0877 0.5441
H -0.4863 3.5790 0.2504
H 1.6560 2.1910 0.7979
N -0.0958 2.6894 -0.0302
H -0.8030 0.4738 -1.6176
C -1.1741 -1.5210 -0.8005
C -0.0515 0.2560 0.4679
H 2.8879 -0.2285 -1.0918
H -1.6440 -0.5432 1.7079
C 1.9113 0.2199 -0.9337
C -0.6338 -0.8250 1.3979

Structure: N#C[C@H]1CC[C@]2(CN)[C@H]1OC[C@H]2O

27
C9H14N2O2
C 2.0539 1.0751 0.2349
O 0.4018 2.3525 1.5661
C -0.0675 -1.4224 -1.4379
H 1.0533 -1.0317 1.7983
H 0.5325 1.6516 2.2230
C -0.2861 0.5482 -0.0239
H 0.0049 -0.8578 3.0285
H 2.6949 1.6200 -0.4604
C -0.7230 -0.1808 1.2512
C -0.0155 -2.5522 -0.5111
H 0.8119 0.4358 -1.8234
H -1.2604 -1.0978 0.9969
C 0.6759 -0.1977 -0.9305
C -1.5053 -0.8098 -1.6122
H -2.2389 -1.4501 -1.1287
H -1.4435 0.4824 1.7340
H -1.7626 -0.7632 -2.6675
H 0.5396 2.5137 -0.4252
N 0.0324 -3.4466 0.2210
H 2.5257 1.0345 1.2124
N 0.3691 -0.4031 2.2019
C 0.6334 1.7321 0.3289
H -2.4268 0.8271 -0.4547
C -1.4885 0.6135 -0.9630
H -1.3388 1.3783 -1.7252
H 0.3327 -1.7725 -2.3873
O 1.8948 -0.2790 -0.2459

Structure: N#C[C@H]1CC[C@]2(CN)[C@@H](O)CO[C@@H]12

20
C6H12O2
H 0.0749 2.2799 3.3524
C -0.3851 -0.6381 0.1295
C 0.3437 -1.5191 -0.8386
H 1.4256 -1.4503 -0.6701
H 0.3281 0.1404 -3.6495
O -0.2626 0.8748 1.9446
H 1.4741 1.2385 3.0190
O 0.0471 -1.2256 -2.1950
C 0.5379 0.0350 -2.5890
H -2.2248 -0.4007 -0.9244
C -1.8804 -0.6414 0.0816
H 1.0118 2.5096 1.8606
H -2.2991 0.0743 0.7831
H -2.2685 -1.6329 0.3228
C 0.6336 1.7736 2.5722
H 0.0417 -2.5589 -0.7079
H 0.0565 0.8489 -2.0411
H 1.6195 0.1020 -2.4281
H 1.4058 0.0909 0.9880
C 0.3201 0.0991 0.9899

Structure: CO/C=C(\C)COC